Computed forces (±0.9 kJ/mol/Å), one bond to hydrogen stretched or pressed. Atoms in the order of the SMILES, hydrogens last

molecule                        bond    relaxed length (Å)  length (Å)  force on H, away from its neighbour (kJ/mol/Å)  energy above the relaxed shape (kJ/mol)
c1ccc(Cc2ccnc([C@H]3CO3)n2)cc1  C8–H23  1.082               0.995       371.6                                           14.7